**Geometry, calculated (gas phase, Å, at the energy minimum)**

COC(=O)CNC(=O)OCCc1ccccc1, C12H15NO4:

32
C12H15NO4
H 4.11 -0.52 1.16
H -1.30 -0.19 -2.04
N 0.05 -1.32 1.92
H 3.98 0.74 -0.96
H 0.85 -1.18 -1.37
H 0.19 -2.17 1.40
C -4.31 -1.21 0.01
C 0.49 2.66 -1.63
O -1.81 -2.04 0.04
C 1.01 -0.37 1.74
C -2.17 -1.33 0.94
O 0.90 0.80 2.01
O 2.14 -0.95 1.26
H -1.74 -1.33 3.01
H 0.39 3.73 -1.69
H 3.29 -0.87 -1.13
C -1.31 -0.90 2.10
O -3.40 -0.83 1.05
C 1.70 2.10 -1.24
H 2.54 2.74 -1.01
C -0.46 0.46 -1.82
C 3.14 0.11 -0.67
C 1.85 0.71 -1.15
C -0.60 1.84 -1.92
H -1.54 2.27 -2.22
C 0.75 -0.10 -1.45
H -4.38 -2.29 -0.05
H -3.95 -0.83 -0.95
H -5.26 -0.76 0.27
C 3.17 -0.05 0.84
H 3.04 0.90 1.35
H -1.33 0.18 2.20

Rotational constants (GHz): 0.666, 0.365, 0.277

COC(=O)[C@@H](C=O)CC(N)=O, C6H9NO4:

20
C6H9NO4
C 3.07 -0.65 -0.71
H -2.86 1.10 -1.66
O 2.02 -0.63 0.26
H 1.32 0.40 2.55
H 3.37 0.37 -0.96
O 0.78 0.53 -1.20
H 2.74 -1.16 -1.61
H -2.19 0.53 1.25
C -1.48 0.48 0.43
N -2.86 0.10 -1.53
H -3.16 -0.47 -2.29
O -1.79 -1.66 -0.60
C -0.15 -0.03 0.95
H -0.25 -1.08 1.24
O -0.29 1.61 2.70
H -1.37 1.49 0.03
C 0.91 -0.00 -0.14
C 0.34 0.72 2.17
C -2.03 -0.46 -0.62
H 3.89 -1.18 -0.25

Rotational constants (GHz): 1.306, 0.867, 0.608

COC(=O)c1[nH]ncc1C, C6H8N2O2:

18
C6H8N2O2
C 1.11 0.62 0.17
H -2.47 -0.68 -2.57
N 0.25 0.79 -2.09
H 1.87 1.43 2.53
H -1.85 -0.51 1.18
C -1.56 -0.27 -2.14
H -2.73 -1.48 0.00
O 0.84 0.06 1.35
N -0.74 0.45 -2.91
C -1.10 -0.40 -0.82
O 2.09 1.29 -0.06
H 2.79 -0.02 2.07
C -1.74 -1.14 0.30
H 1.02 1.35 -2.41
H -1.15 -2.00 0.60
H 1.46 -0.15 3.26
C 0.09 0.31 -0.83
C 1.81 0.35 2.37

Rotational constants (GHz): 2.527, 1.036, 0.742

O=C(Cc1ccccc1)NC[N+](=O)[O-], C9H10N2O3:

24
C9H10N2O3
H 2.04 -1.47 0.65
H 2.08 2.98 -0.51
C 1.80 0.59 0.39
N 0.80 1.45 -0.00
H -2.12 -2.16 -1.70
C -0.08 -1.10 0.79
C -1.02 -1.02 1.82
C -2.75 -1.77 0.32
C 1.35 -0.71 1.03
C -2.35 -1.35 1.58
C -1.82 -1.85 -0.71
H 1.55 -0.61 2.10
O 2.97 0.88 0.27
H 0.23 -1.57 -1.28
H -3.07 -1.29 2.38
H -0.71 -0.70 2.80
O 1.08 1.04 -2.62
H 0.35 3.31 -0.81
H -3.79 -2.03 0.13
C -0.49 -1.52 -0.47
N 1.31 2.18 -2.27
O 1.66 3.09 -3.00
H -0.13 1.07 -0.07
C 1.13 2.56 -0.80

Rotational constants (GHz): 1.252, 0.414, 0.355

C=C[C@@H]1CN[C@@](N)(C#N)S[C@@H]1F, C7H10FN3S:

22
C7H10FN3S
N 0.32 0.88 1.39
C 0.14 -0.73 -0.57
S -2.09 0.79 0.06
H -1.93 -1.37 -0.82
H 1.86 0.39 0.06
H -0.18 0.39 2.13
N 0.64 2.89 -1.27
H 1.30 -1.62 -2.89
C 1.01 -0.09 0.53
H 0.15 -0.10 -1.46
C -1.31 -0.82 -0.11
H 1.39 -0.87 1.19
C 1.22 -2.37 -2.11
H -1.79 2.30 2.28
C 0.67 -2.09 -0.93
H 0.61 -2.85 -0.16
N -1.22 2.74 1.56
H -0.49 3.28 2.01
C -0.63 1.73 0.73
H 1.61 -3.35 -2.32
F -1.36 -1.53 1.09
C 0.07 2.40 -0.39

Rotational constants (GHz): 1.247, 0.684, 0.561

C=C[C@@H]1CN[C@](N)(C#N)S[C@H]1F, C7H10FN3S:

22
C7H10FN3S
H -0.11 3.93 -2.13
H 0.85 2.65 -0.30
C 1.18 -0.09 -0.85
C -0.03 -1.78 0.97
F 1.76 0.03 -2.09
N -1.14 -0.86 0.83
H -1.16 -3.39 0.57
H -0.11 0.93 1.36
H -1.69 1.11 0.59
C 0.92 -1.34 2.02
S 0.89 -1.87 -0.62
H 1.90 0.26 -0.11
H -1.00 2.43 -2.74
C -0.77 0.53 0.58
C -0.10 0.71 -0.79
C -0.34 2.88 -2.01
H -0.77 0.34 -1.57
N -0.58 -3.06 1.33
C 0.18 2.17 -1.01
H 0.16 -3.73 1.50
H -1.71 -0.94 1.66
N 1.65 -0.91 2.81

Rotational constants (GHz): 1.350, 0.599, 0.538